# Computed geometry and vibrations of N#CCOC(=O)[C@H](N)Cc1ccccc1, C11H12N2O2 (gas phase, Å, at the energy minimum)

27
C11H12N2O2
O 1.00 -1.92 0.08
H 1.69 0.24 -1.25
C -0.08 -1.84 -0.74
H -1.79 -0.13 0.80
H 0.50 2.58 -1.60
H 0.37 -3.74 0.84
H -1.91 -0.18 -1.69
H 1.83 -3.00 1.56
H -0.14 -1.43 -2.79
C 0.11 -0.86 -1.89
C 0.83 -2.81 1.17
C 0.11 2.28 -0.64
C -1.17 0.76 0.71
H -1.27 1.20 2.80
H 0.12 3.25 2.61
H 1.00 3.93 0.40
O -1.08 -2.49 -0.57
C -0.92 0.27 -1.75
N -0.63 -1.77 3.08
C 0.00 -2.22 2.23
H -0.87 0.87 -2.66
C -0.67 1.13 -0.54
C -0.88 1.51 1.84
N 1.44 -0.30 -2.06
C -0.10 2.66 1.73
C 0.39 3.04 0.49
H 2.13 -1.04 -2.15

Harmonic vibrations (cm^-1): 32, 36, 65, 85, 86, 103, 184, 221, 250, 264, 284, 322, 357, 386, 416, 425, 494, 516, 534, 597, 628, 665, 718, 755, 776, 813, 852, 869, 884, 929, 936, 943, 982, 995, 1011, 1018, 1044, 1050, 1071, 1104, 1139, 1171, 1178, 1201, 1222, 1236, 1272, 1313, 1322, 1343, 1367, 1371, 1399, 1407, 1475, 1485, 1489, 1533, 1631, 1654, 1667, 1798, 2302, 3060, 3071, 3095, 3123, 3159, 3174, 3177, 3187, 3199, 3209, 3508, 3595
Zero-point energy: 570 kJ/mol
Entropy at 298.15 K (vibrations below 60 cm^-1 counted as 60): 494.9 J/(mol K)
Rotational constants (GHz): 0.799, 0.563, 0.398